Calculated geometry (isolated molecules, Å, at the energy minimum)

25
C8H12B2O3
O -2.6141 -1.9215 1.5357
C -1.5664 -1.1426 1.1838
H -2.8433 -0.0869 -0.1666
H -3.3326 -3.4158 2.6649
C -1.8380 -0.1620 0.2229
H -0.0541 -2.0105 2.4576
H -1.6447 -3.6475 2.1593
C 0.7126 -0.3949 1.2778
H -1.0702 1.4473 -0.9271
H 2.6891 1.3796 0.4114
H 0.4898 0.2015 -2.3362
O 1.1074 0.4768 -3.0168
H 2.2352 3.2791 -1.3550
H 1.7067 -0.4906 1.6950
O 2.7598 2.0272 -3.5671
C 0.4809 0.5950 0.3144
C -2.3794 -2.9224 2.5110
B 1.6423 1.5016 -0.1557
H 0.5160 2.8523 -1.4878
H -2.0399 -2.4835 3.4498
C 1.5294 2.4517 -1.3804
C -0.2832 -1.2619 1.7153
C -0.8312 0.6851 -0.1951
H 2.8281 1.4303 -4.3160
B 1.8000 1.6128 -2.6953

Structure: COc1ccc(BCB(O)O)cc1